**Proton affinities of COC(=O)CCCCCS, calculated (isolated molecules, 298.15 K, ±2 kJ/mol)**

ion formed: atom | proton affinity (kJ/mol)
- COC(=[OH+])CCCCCS: O | 881.5
- COC(=O)CCCCC[SH2+]: S | 870.8
- C[OH+]C(=O)CCCCCS: O | 813.6